**Isomers (calculated, isolated molecules, 298.15 K, machine-learned potential, ±0.2 kcal/mol)**

**C13H18N2OS**

| isomer | ΔH relative to the lowest isomer listed (kcal/mol) |
| --- | --- |
| O/N=C/c1cc(SC2CCCCCC2)ccn1 | 0.0 |
| O/N=C\c1cc(SC2CCCCCC2)ccn1 | 0.8 |

**C8H13N**

| isomer | ΔH relative to the lowest isomer listed (kcal/mol) |
| --- | --- |
| C=CC/C(=N\C)C1CC1 | 0.0 |
| C=CC/C(=N/C)C1CC1 | 1.7 |

**C8H12OS**

| isomer | ΔH relative to the lowest isomer listed (kcal/mol) |
| --- | --- |
| C1CC[C@@]23S[C@@H]2OC[C@H]3C1 | 0.0 |
| C1CC[C@@]23S[C@@H]2OC[C@@H]3C1 | 1.5 |

**C5H4BrN**

| isomer | ΔH relative to the lowest isomer listed (kcal/mol) |
| --- | --- |
| Brc1ccncc1 | 0.0 |
| 3-bromopyridine (Brc1cccnc1) | 0.5 |
| N#CCCC#CBr | 47.9 |